## Calculated electron affinities of radicals (isolated molecules, 298.15 K, machine-learned potential, ±1.9 kJ/mol)

radical: anion; electron affinity (kJ/mol)
CN(C)C=C=C[S]: CN(C)C=C=C[S-]; 216.0
C=C(C)C([O])C=CC=O: C=C(C)C([O-])C=CC=O; 267.5